# Isomers, computed (gas phase, 298.15 K)

## C13H17BrS (±0.2 kcal/mol)

| isomer | relative enthalpy (kcal/mol) |
| --- | --- |
| CS/C(=C/Br)c1cccc(C(C)(C)C)c1 | 0.0 |
| CS/C(=C\Br)c1cccc(C(C)(C)C)c1 | 0.1 |

## C15H15BrN4O2S (±1 kcal/mol)

| isomer | relative enthalpy (kcal/mol) |
| --- | --- |
| C=CNc1c(Br)sc2nc(C#CC(C)(C)CN)c(C(=O)O)nc12 | 52.4 |
| CC(C)c1ncn(C(=O)[C@@H](O)[C@H](Br)c2ccc3scnc3c2)n1 | 0.0 |

## C8H13BrS (±0.2 kcal/mol)

| isomer | relative enthalpy (kcal/mol) |
| --- | --- |
| C=C[C@@H](Br)C[C@@H](C=C)SC | 0.2 |
| C=C[C@@H](Br)C[C@H](C=C)SC | 0.0 |

## C9H9F3O (±0.6 kcal/mol)

| isomer | relative enthalpy (kcal/mol) |
| --- | --- |
| C#CC/C=C/[C@@H]1C[C@H]1OC(F)(F)F | 78.7 |
| OCCc1cccc(C(F)(F)F)c1 | 3.4 |
| C[C@@H](OC(F)(F)F)c1ccccc1 | 0.0 |

## C13H16N4O (±0.8 kcal/mol)

| isomer | relative enthalpy (kcal/mol) |
| --- | --- |
| c1cc2cnc(O[C@@H]3CCCCNC3)cc2nn1 | 0.4 |
| CN[C@@H]1CCc2cc(Oc3cnn[nH]3)ccc2C1 | 0.0 |

## C18H28Cl2N2O (±0.3 kcal/mol)

| isomer | relative enthalpy (kcal/mol) |
| --- | --- |
| CC(C)(C)c1cc(Cl)cc(C(C)(C)[C@@H](Cl)[C@@H](O)N2CCCC2)n1 | 3.3 |
| CC(C)(C)c1cc(Cl)cc(C(C)(C)[C@@H](Cl)[C@H](O)N2CCCC2)n1 | 0.0 |

## C7H9ClN2OS (±0.2 kcal/mol)

| isomer | relative enthalpy (kcal/mol) |
| --- | --- |
| N#C[C@@H](Cl)[C@@H]1CS[C@@H](/C=N/O)C1 | 0.0 |
| N#C[C@@H](Cl)[C@@H]1CS[C@H](/C=N/O)C1 | 0.5 |
| N#C[C@@H](Cl)[C@@H]1CS[C@@H](/C=N\O)C1 | 1.1 |
| N#C[C@@H](Cl)[C@@H]1CS[C@H](/C=N\O)C1 | 1.6 |

## C16H23N3O3 (±0.3 kcal/mol)

| isomer | relative enthalpy (kcal/mol) |
| --- | --- |
| CN[C@@H]1[C@H](C)CC[C@H]1N(C(=O)Nc1ccccc1)C(=O)OC | 0.1 |
| CN[C@@H]1[C@H](C)CC[C@@H]1N(C(=O)Nc1ccccc1)C(=O)OC | 3.6 |
| CN[C@@H]1[C@@H](C)CC[C@@H]1N(C(=O)Nc1ccccc1)C(=O)OC | 0.4 |
| CN[C@H]1[C@H](C)CC[C@@H]1N(C(=O)Nc1ccccc1)C(=O)OC | 0.0 |